Isomers of C14H13NO2S, calculated (isolated molecules, 298.15 K, ±1.2 kJ/mol):

isomer: relative enthalpy (kJ/mol)
- Nc1ccc(C(=O)/C=C\[C@H](O)c2cccs2)cc1: 0
- Nc1ccc(C(=O)/C=C/[C@H](O)c2cccs2)cc1: 0